# Isomers of C7H7NOS2 (computed, gas phase, 298.15 K, ±0.009 eV)

isomer,ΔH relative to the lowest isomer listed (eV)
O=C(CS)/N=C\c1cccs1,0.140
O=C(CS)/N=C/c1cccs1,0.000